A distorted molecule: calculated positions (Å) and forces (eV/Å, ±0.009); atoms in the order of the SMILES, hydrogens last

## C=C[C@@H](OC/C=C/[S@@](C)=O)C(=C)C

Energy above the relaxed shape: 2.58 eV

29
positions, forces
C 2.53 1.97 0.22 3.37 3.82 1.88
C 2.23 1.11 -0.70 -4.11 -1.73 4.65
C 1.07 0.12 -0.51 -1.06 3.09 -0.57
O 0.19 0.44 -1.62 1.40 -2.34 -0.47
C -0.60 1.50 -1.48 -3.31 2.37 0.39
C -1.88 1.21 -0.66 0.94 -3.27 0.31
C -2.21 -0.09 -0.27 -0.23 5.78 -0.91
S -3.68 -0.29 0.59 -0.06 -0.21 2.75
C -2.81 -0.88 2.12 -2.50 -0.83 0.40
O -4.17 1.03 1.07 -0.14 0.03 -0.89
C 1.45 -1.33 -0.54 2.02 8.25 7.78
C 1.08 -2.05 -1.43 -2.63 -8.70 -8.17
C 2.20 -1.64 0.68 1.26 -0.80 1.09
H 3.51 2.67 0.26 -2.35 -1.72 -0.77
H 1.96 2.20 1.09 -0.74 -0.41 0.65
H 2.82 1.06 -1.45 3.67 -0.95 -5.38
H 0.49 0.47 0.45 1.09 -1.06 -1.24
H -1.01 1.86 -2.47 0.75 -0.51 0.53
H -0.12 2.41 -1.05 0.20 -0.38 0.02
H -2.54 1.98 -0.37 -0.54 0.91 0.14
H -1.61 -0.86 -0.52 1.61 -2.65 -0.68
H -3.61 -1.20 2.87 0.59 1.02 -0.73
H -2.39 -1.83 1.94 1.24 -0.83 -0.51
H -2.16 -0.12 2.52 0.08 0.14 -0.21
H 1.35 -3.15 -1.40 -0.21 1.12 -0.01
H 0.53 -1.81 -2.34 0.13 0.40 0.54
H 1.69 -1.42 1.63 -0.14 -0.14 -0.61
H 3.16 -1.12 0.75 -0.31 0.17 -0.30
H 2.47 -2.69 0.65 -0.01 -0.57 0.32